# Isomers (calculated, isolated molecules, 298.15 K)

## C10H14N2O (±2 kJ/mol)

isomer	enthalpy above the lowest of these (kJ/mol)
NCC/C(O)=C/c1ccc(N)cc1	0.0
NC/C=C(\O)Cc1ccc(N)cc1	7.4
NC[C@@H](O)/C=C/c1ccc(N)cc1	24.8
NC/C=C/[C@@H](O)c1ccc(N)cc1	50.7
CN(C)/C=C(\O)Cc1ccncc1	81.2
CN(C)[C@@H](O)/C=C/c1ccncc1	93.4

## C13H18BrN5O2 (±1.3 kJ/mol)

isomer	enthalpy above the lowest of these (kJ/mol)
CCO[C@@H]1CNCC[C@@H]1NC(=O)Nc1ccn(C#N)c1Br	0.0
CCO[C@@H]1CNCC[C@H]1NC(=O)Nc1ccn(C#N)c1Br	9.7

## C11H8F3NO2 (±1.1 kJ/mol)

isomer	enthalpy above the lowest of these (kJ/mol)
N#Cc1ccc(/C=C/[C@@H](O)OC(F)(F)F)cc1	0.0
N#Cc1ccc(/C=C\[C@@H](O)OC(F)(F)F)cc1	6.8

## C9H10O2S (±0.9 kJ/mol)

isomer	enthalpy above the lowest of these (kJ/mol)
CC(=O)/C=C/[C@@H](O)c1cccs1	0.0
CC(=O)/C=C\[C@@H](O)c1cccs1	4.0

## C7H14Si (±1.5 kJ/mol)

isomer	enthalpy above the lowest of these (kJ/mol)
C[C@@H]1C=CCC[C@H]1[SiH3]	0.0
C[Si](C)(C)[C@@H]1[C@@H]2C[C@@H]21	67.5

## C7H10F3NO (±0.9 kJ/mol)

isomer	enthalpy above the lowest of these (kJ/mol)
C=CC/N=C(\CC(F)(F)F)OC	0.0
C=CC/N=C(/CC(F)(F)F)OC	22.8

## C12H13FO2 (±3 kJ/mol)

isomer	enthalpy above the lowest of these (kJ/mol)
C=C(C)C[C@@H](C(=O)O)c1ccc(F)cc1	0.0
C=CC[C@@H](Cc1ccc(F)cc1)C(=O)O	8.2
C=CCCOC(=O)Cc1ccc(F)cc1	46.2

## C11H13NO2 (±1 kJ/mol)

isomer	enthalpy above the lowest of these (kJ/mol)
C/N=C(/C=O)Cc1ccc(OC)cc1	0.0
C/N=C(\C=O)Cc1ccc(OC)cc1	19.2